Calculated geometry (isolated molecules, Å, at the energy minimum)

CCO/C=C/N1CCC[C@]1(Sc1nnno1)C(C)(C)C[Si](C)(C)C, C16H30N4O2SSi:

54
CCO/C=C/N1CCC[C@]1(Sc1nnno1)C(C)(C)C[Si](C)(C)C C16H30N4O2SSi
H -1.700 -3.335 0.233
H -4.638 -2.587 -1.533
C -3.838 -1.861 -1.696
O 3.709 -0.700 2.284
H -5.323 -1.419 1.153
N 0.829 0.977 0.683
C -4.563 -0.652 0.992
H 2.336 0.636 2.908
H 5.270 -1.659 1.489
C -1.196 0.376 -2.527
H -2.518 1.010 -0.307
H 1.472 2.619 1.823
H -3.087 -2.339 -2.326
H -1.540 0.189 0.890
C 2.757 2.371 -1.319
H -1.986 -0.328 -2.782
N 3.915 3.782 -0.257
H -3.220 -3.499 1.108
H 4.258 -0.841 0.300
H -0.458 3.904 1.285
H -0.399 0.246 -3.259
C 4.240 -1.455 1.205
H -5.045 0.197 0.506
H -1.929 -2.497 1.766
S 1.593 1.297 -1.989
H -4.214 -0.322 1.972
H 3.523 -3.359 1.889
H 2.452 -2.589 0.718
H -1.520 2.500 1.371
H 0.262 1.580 2.604
H 0.175 -1.584 -0.047
C 0.272 1.233 -0.612
H -0.721 -2.007 -1.506
H -1.329 2.674 -1.012
H -4.263 -1.024 -2.251
C 1.927 0.138 0.880
H 3.967 -3.319 0.179
N 4.670 3.393 -1.166
C -0.549 2.851 1.028
H -1.596 1.383 -2.641
C -0.046 -1.272 -1.066
C -2.426 -2.798 0.843
H 0.876 -1.292 -1.648
H 2.211 -0.451 0.024
C 0.569 2.027 1.655
C -1.918 0.109 -0.137
C -0.715 0.105 -1.098
N 2.678 3.179 -0.295
O 3.938 2.423 -1.927
C 2.609 0.067 2.033
C 3.494 -2.756 0.983
H 0.274 3.377 -0.889
C -0.387 2.622 -0.474
Si -3.153 -1.318 -0.041

Rotational constants (GHz): 0.302, 0.140, 0.120

CC(=O)N(COC(F)(F)F)C(=O)OB(OC(F)(F)F)c1nnns1, C7H5BF6N4O5S:

29
CC(=O)N(COC(F)(F)F)C(=O)OB(OC(F)(F)F)c1nnns1 C7H5BF6N4O5S
O 2.384 -1.183 2.586
F -3.733 2.573 -1.992
N 0.099 -2.323 -4.261
F 2.672 2.999 1.140
C 1.518 0.550 0.775
H 2.548 0.384 1.066
F -3.537 1.344 -0.242
C -0.672 -0.871 -2.524
C 1.343 2.848 1.143
F 0.817 3.738 1.958
H 1.108 -3.152 3.339
C 0.564 -2.710 2.512
N 0.915 -2.213 -3.281
C -2.873 1.931 -1.227
O -0.864 0.213 -0.230
H 1.434 0.769 -0.283
O 0.970 1.627 1.549
S -1.268 -1.392 -4.016
H 0.488 -3.410 1.685
C 1.327 -1.490 2.100
F -2.030 2.806 -0.705
C -0.409 -0.900 0.440
N 0.774 -0.635 1.094
O -2.224 1.016 -2.001
B -1.300 0.138 -1.513
O -1.038 -1.915 0.455
N 0.511 -1.401 -2.277
H -0.451 -2.457 2.810
F 0.928 3.117 -0.103

Rotational constants (GHz): 0.236, 0.180, 0.132

C#C[C@]12CCC[C@@H]1[C@H](CC(=O)c1nn[nH]n1)[C@H](CCO)CS2, C15H20N4O2S:

42
C#C[C@]12CCC[C@@H]1[C@H](CC(=O)c1nn[nH]n1)[C@H](CCO)CS2 C15H20N4O2S
H -3.975 0.317 -0.873
C 1.156 0.426 1.577
O 3.190 -0.066 3.711
H 0.781 1.769 -0.033
N 0.055 -2.236 -4.477
H 0.901 1.232 2.274
H 1.208 -1.102 3.102
S -1.085 -0.768 2.721
C 0.860 -0.158 -0.902
H -1.205 1.635 1.225
C 0.644 -0.873 2.201
C 0.675 0.489 -2.252
H 3.032 -0.583 1.137
C -1.768 -2.543 -0.469
H 2.967 1.094 0.614
H -1.774 0.517 -1.546
C -1.744 -1.562 0.233
O 0.768 1.679 -2.451
H 0.754 -1.713 1.509
N -0.026 -1.164 -5.248
C -1.062 0.851 0.471
C -1.772 -0.374 1.091
C 0.450 0.764 0.248
H 1.930 -0.382 -0.843
H -1.836 2.204 -1.060
C -3.215 0.150 1.167
H -3.950 1.839 -0.003
H 4.504 0.905 2.435
H 0.349 -1.116 -0.884
N 0.323 -1.782 -3.283
N 0.175 -0.017 -4.638
C -1.977 1.184 -0.707
H -3.934 -0.653 1.308
C -3.402 0.913 -0.166
H 3.666 0.228 4.489
C 0.394 -0.432 -3.394
H -1.757 -3.403 -1.093
C 2.682 0.413 1.421
H 3.101 1.860 2.945
H -0.235 -1.229 -6.231
H -3.283 0.828 2.018
C 3.435 0.858 2.657

Rotational constants (GHz): 0.360, 0.192, 0.154

C#C[C@]12CCC[C@@H]1[C@@H](CC(=O)c1nn[nH]n1)[C@H](CCO)CS2, C15H20N4O2S:

42
C#C[C@]12CCC[C@@H]1[C@@H](CC(=O)c1nn[nH]n1)[C@H](CCO)CS2 C15H20N4O2S
C -0.063 0.962 -3.666
H 0.433 0.060 0.214
H 0.963 -2.303 2.564
H -0.370 -3.607 0.195
C -0.087 -2.619 -0.169
O 0.096 -1.323 4.088
C 0.278 -1.466 2.692
N 1.026 2.467 3.069
H 3.745 -0.275 -1.279
H 0.783 -0.584 2.282
H -1.371 -2.740 2.204
H -0.969 -0.986 -4.057
H 2.779 3.514 3.105
H -1.354 1.951 -2.186
C 1.608 -0.722 -1.895
H -1.497 1.836 0.025
H -0.762 1.363 -4.396
N 2.012 3.248 1.230
H -0.437 -0.535 4.229
C -0.748 -0.047 -1.541
H -2.011 -1.744 0.078
C 0.337 2.163 1.974
H -2.502 0.605 0.811
H -1.792 -1.057 2.388
H 0.916 1.383 -3.887
C -1.479 0.952 0.663
S -0.194 -2.724 -1.971
N 2.036 3.127 2.547
C -1.039 -1.726 1.971
H 0.956 -2.447 0.103
C -0.997 -1.556 0.448
H 0.764 -0.951 -4.407
C 0.222 -0.989 -2.285
C -0.009 -0.576 -3.741
C -0.618 -0.133 -0.021
C 2.742 -0.480 -1.559
N 0.927 2.632 0.847
H 0.328 1.826 -1.691
C -0.944 1.398 1.998
O -1.483 1.183 3.062
H -1.750 -0.387 -1.823
C -0.476 1.307 -2.212

Rotational constants (GHz): 0.381, 0.221, 0.173